## Conformers, calculated (gas phase, atoms numbered as in the SMILES, hydrogens last, from a machine-learned potential, ±0.4 kJ/mol)

### C[C@@H](CCO[C@H]1N[C@H]1P(C)C)c1ccccc1C(N)=O

conformer: shape, ΔE (kJ/mol)
- 1: C1-C2-C3-C4 -164°; C2-C3-C4-O5 64°; C3-C4-O5-C6 167°; C4-O5-C6-N7 83°; N7-C8-P9-C10 -92°; hydrogen bond N7-H···O20 1.98 Å, 0.0
- 2: C1-C2-C3-C4 177°; C2-C3-C4-O5 57°; C3-C4-O5-C6 -176°; C4-O5-C6-N7 -155°; N7-C8-P9-C10 -77°, 24.5
- 3: C1-C2-C3-C4 -179°; C2-C3-C4-O5 -151°; C3-C4-O5-C6 -71°; C4-O5-C6-N7 82°; N7-C8-P9-C10 170°, 24.6
- 4: C1-C2-C3-C4 -174°; C2-C3-C4-O5 176°; C3-C4-O5-C6 70°; C4-O5-C6-N7 -180°; N7-C8-P9-C10 -78°, 24.8
- 5: C1-C2-C3-C4 -78°; C2-C3-C4-O5 -180°; C3-C4-O5-C6 177°; C4-O5-C6-N7 -162°; N7-C8-P9-C10 55°, 30.3

### CC(=O)NCSc1nnno1

- 1: C1-C2-N4-C5 174°; C2-N4-C5-S6 -83°; N4-C5-S6-C7 -67°; C5-S6-C7-N8 6°, 0.0
- 2: C1-C2-N4-C5 -175°; C2-N4-C5-S6 83°; N4-C5-S6-C7 67°; C5-S6-C7-N8 -5°, 0.0
- 3: C1-C2-N4-C5 176°; C2-N4-C5-S6 -82°; N4-C5-S6-C7 -68°; C5-S6-C7-N8 6°, 0.2
- 4: C1-C2-N4-C5 173°; C2-N4-C5-S6 -81°; N4-C5-S6-C7 -68°; C5-S6-C7-N8 6°, 0.3
- 5: C1-C2-N4-C5 -166°; C2-N4-C5-S6 126°; N4-C5-S6-C7 -66°; C5-S6-C7-N8 2°, 21.6

### NC(=O)C/C=C\Oc1ccccc1

- 1: H14-N1-C2-O3 -10°; N1-C2-C4-C5 -73°; C2-C4-C5-C6 88°; C5-C6-O7-C8 149°; C6-O7-C8-C9 -30°, 0.0
- 2: H14-N1-C2-O3 10°; N1-C2-C4-C5 80°; C2-C4-C5-C6 -86°; C5-C6-O7-C8 150°; C6-O7-C8-C9 -31°, 2.0
- 3: H14-N1-C2-O3 -9°; N1-C2-C4-C5 -77°; C2-C4-C5-C6 86°; C5-C6-O7-C8 -158°; C6-O7-C8-C9 -151°, 2.0

### O=S(=O)(CBr)NCC(F)(F)F

- 1: O1-S2-C4-Br5 58°; O1-S2-N6-C7 157°; S2-N6-C7-C8 102°; N6-C7-C8-F9 176°, 0.0
- 2: O1-S2-C4-Br5 175°; O1-S2-N6-C7 144°; S2-N6-C7-C8 152°; N6-C7-C8-F9 177°, 5.0
- 3: O1-S2-C4-Br5 -69°; O1-S2-N6-C7 148°; S2-N6-C7-C8 116°; N6-C7-C8-F9 180°, 7.3

### CO[C@@H]1CC[C@@H]2CCC[C@@]2(COc2ccc(SC)nc2)[C@@H]1CN

- 1: C1-O2-C3-C4 -86°; C9-C10-C11-O12 -38°; C10-C11-O12-C13 179°; C11-O12-C13-C14 -179°; C15-C16-S17-C18 179°; O2 on C3 axial; C7 on C6 equatorial; C9 on C10 equatorial; C11 on C10 axial; C22 on C21 equatorial, 0.0
- 2: C1-O2-C3-C4 -75°; C9-C10-C11-O12 -159°; C10-C11-O12-C13 -160°; C11-O12-C13-C14 167°; C15-C16-S17-C18 -179°; O2 on C3 axial; C7 on C6 equatorial; C9 on C10 equatorial; C11 on C10 axial; C22 on C21 equatorial, 19.0
- 3: C1-O2-C3-C4 -77°; C9-C10-C11-O12 48°; C10-C11-O12-C13 177°; C11-O12-C13-C14 180°; C15-C16-S17-C18 180°, 29.3
- 4: C1-O2-C3-C4 -78°; C9-C10-C11-O12 -168°; C10-C11-O12-C13 -172°; C11-O12-C13-C14 -4°; C15-C16-S17-C18 177°, 30.7
- 5: C1-O2-C3-C4 -72°; C9-C10-C11-O12 -54°; C10-C11-O12-C13 180°; C11-O12-C13-C14 -1°; C15-C16-S17-C18 180°; hydrogen bond N23-H···O2 2.16 Å, 35.1